Calculated acidities of C=C(S)C1CO1 (gas phase, 298.15 K, ±1.8 kJ/mol)

ion formed: atom, deprotonation enthalpy (kJ/mol)
C=C([S-])C1CO1: S, 1418